# Proton affinities (calculated, gas phase, 298.15 K, from a machine-learned potential, ±0.5 kcal/mol)

## N#CN1C=CCC1

ion formed: atom | proton affinity (kcal/mol)
[NH+]#CN1C=CCC1: N | 204.7
N#C[NH+]1C=CCC1: N | 187.0

## NC(=O)N1C=CCC1

NC(=[OH+])N1C=CCC1: O | 217.5

## O=C(O)CN1C=CCC1

O=C(O)C[NH+]1C=CCC1: N | 222.6

## O=C(O)N1C=CCC1

OC(=[OH+])N1C=CCC1: O | 205.9

## O=CN1C=CCC1

[OH+]=CN1C=CCC1: O | 213.6

## OB(O)N1C=CCC1

OB(O)[NH+]1C=CCC1: N | 212.9
OB([OH2+])N1C=CCC1: O | 186.1